Vibrations of C[C@H]([P@@](C)CN(C)C)[C@](Cl)(CCl)N1CCCCC1, C13H27Cl2N2P, calculated (gas phase, harmonic)

Vibrational wavenumbers, cm⁻¹: 29, 43, 63, 66, 72, 81, 120, 127, 147, 184, 190, 204, 209, 218, 229, 238, 255, 261, 270, 280, 292, 303, 315, 336, 349, 380, 395, 415, 425, 454, 456, 471, 529, 585, 611, 664, 721, 741, 771, 794, 820, 854, 865, 876, 882, 896, 909, 925, 934, 970, 980, 1028, 1036, 1056, 1064, 1067, 1072, 1091, 1104, 1122, 1144, 1157, 1160, 1174, 1183, 1197, 1212, 1240, 1250, 1279, 1286, 1299, 1306, 1312, 1314, 1330, 1338, 1359, 1370, 1388, 1397, 1400, 1407, 1412, 1426, 1443, 1462, 1470, 1471, 1477, 1482, 1484, 1489, 1491, 1496, 1500, 1503, 1504, 1509, 1516, 1519, 1526, 2905, 2936, 2942, 2973, 2980, 3027, 3031, 3035, 3039, 3046, 3054, 3074, 3079, 3083, 3084, 3086, 3092, 3100, 3108, 3114, 3121, 3131, 3134, 3137, 3149, 3192, 3195
Zero-point energy: 1037.0 kJ/mol
Entropy at 298.15 K (vibrations below 60 cm^-1 counted as 60): 632.0 J/(mol K)
Rotational constants (GHz): 0.470, 0.220, 0.185